Conformers (calculated, gas phase, atoms numbered as in the SMILES, hydrogens last, ±0.1 kcal/mol):

CCOC1(NC(=O)c2oncc2Oc2ccccc2)CCCC1

conformer	shape	ΔE (kcal/mol)
1	C1-C2-O3-C4 -170°; C2-O3-C4-N5 75°; O3-C4-N5-C6 -179°; C4-N5-C6-O7 4°; N5-C6-C8-O9 178°	0.00
2	C1-C2-O3-C4 -176°; C2-O3-C4-N5 67°; O3-C4-N5-C6 -174°; C4-N5-C6-O7 6°; N5-C6-C8-O9 -180°	0.07
3	C1-C2-O3-C4 -170°; C2-O3-C4-N5 69°; O3-C4-N5-C6 -96°; C4-N5-C6-O7 -2°; N5-C6-C8-O9 -179°	0.91
4	C1-C2-O3-C4 -177°; C2-O3-C4-N5 66°; O3-C4-N5-C6 -93°; C4-N5-C6-O7 -3°; N5-C6-C8-O9 -1°	1.50
5	C1-C2-O3-C4 166°; C2-O3-C4-N5 -75°; O3-C4-N5-C6 -178°; C4-N5-C6-O7 -6°; N5-C6-C8-O9 3°	2.04

CC(=O)Nc1cc(O)on1

conformer	shape	ΔE (kcal/mol)
1	C1-C2-N4-C5 -179°; C2-N4-C5-C6 -1°; C6-C7-O8-H16 179°	0.00
2	C1-C2-N4-C5 180°; C2-N4-C5-C6 1°; C6-C7-O8-H16 0°	0.93
3	C1-C2-N4-C5 0°; C2-N4-C5-C6 180°; C6-C7-O8-H16 179°	2.62
4	C1-C2-N4-C5 0°; C2-N4-C5-C6 0°; C6-C7-O8-H16 -180°	3.31
5	C1-C2-N4-C5 0°; C2-N4-C5-C6 -179°; C6-C7-O8-H16 -1°	4.33

CO[C@H]1CN(OC)CCO1

conformer	shape	ΔE (kcal/mol)
1	C1-O2-C3-C4 172°; C4-N5-O6-C7 120°; O2 on C3 axial; O6 on N5 equatorial	0.00
2	C1-O2-C3-C4 174°; C4-N5-O6-C7 -120°; O2 on C3 equatorial; O6 on N5 equatorial	0.30
3	C1-O2-C3-C4 174°; C4-N5-O6-C7 119°; O2 on C3 equatorial; O6 on N5 axial	1.16
4	C1-O2-C3-C4 -61°; C4-N5-O6-C7 -121°; O2 on C3 equatorial; O6 on N5 equatorial	2.54
5	C1-O2-C3-C4 66°; C4-N5-O6-C7 127°; O2 on C3 axial; O6 on N5 equatorial	3.28

CB(C)CCN

conformer	shape	ΔE (kcal/mol)
1	C1-B2-C4-C5 -117°; B2-C4-C5-N6 42°; C4-C5-N6-H17 68°	0.00
2	C1-B2-C4-C5 36°; B2-C4-C5-N6 62°; C4-C5-N6-H17 -179°	0.10
3	C1-B2-C4-C5 -3°; B2-C4-C5-N6 -177°; C4-C5-N6-H17 -60°	0.63
4	C1-B2-C4-C5 1°; B2-C4-C5-N6 180°; C4-C5-N6-H17 57°	0.87